Reaction enthalpies from bond strengths (computed, isolated molecules, 298.15 K, bond dissociation enthalpies in kJ/mol, machine-learned potential, ±2 kJ/mol)

N#Cc1ccc(C=C=O)cc1 + hydrogen fluoride (F) -> N#Cc1ccc(F)cc1 + ketene (C=C=O); broken C-C in N#Cc1ccc(C=C=O)cc1 455.9, F-H in hydrogen fluoride (F) 570.3; formed C-F in N#Cc1ccc(F)cc1 529.2, C-H in ketene (C=C=O) 443.3; ΔH 1026.2 - 972.5 = 53.7 kJ/mol